# Isomers, computed (isolated molecules, 298.15 K)

## C7H9N3O (±0.02 eV)

| isomer | enthalpy above the lowest of these (eV) |
| --- | --- |
| Cc1cc(C/C=N/O)cnn1 | 0.831 |
| C1C[C@H]2Oc3nn[nH]c3[C@H]2C1 | 0.000 |

## C11H11ClO2 (±0.01 eV)

| isomer | enthalpy above the lowest of these (eV) |
| --- | --- |
| COC(=O)C/C=C\c1ccc(Cl)cc1 | 0.052 |
| COC(=O)C/C=C/c1ccc(Cl)cc1 | 0.000 |

## C9H9NO2S (±0.01 eV)

| isomer | enthalpy above the lowest of these (eV) |
| --- | --- |
| O=[N+]([O-])C/C=C\c1cccc(S)c1 | 0.032 |
| O=[N+]([O-])C/C=C/c1cccc(S)c1 | 0.000 |

## C7H9FO2 (±0.009 eV)

| isomer | enthalpy above the lowest of these (eV) |
| --- | --- |
| O=C(/C=C/C1CC1)OCF | 0.016 |
| O=C(/C=C\C1CC1)OCF | 0.000 |